Heats of reaction, computed (gas phase, 298.15 K, ±3 kJ/mol)

{"reaction": "N#CCCC(CN)N=O + O (water) → NCC(CCC(N)=O)N=O", "type": "addition of water to the C≡N bond", "delta_h_kj_per_mol": -72.0, "delta_g_kj_per_mol": -20.8}